Calculated bond lengths and angles (gas phase, atoms numbered as in the SMILES, hydrogens last)

C1CC[C@@H]2C[C@H](COc3nnns3)CC[C@H]2C1

bond	length (Å)
C1-C2	1.525
C2-C3	1.525
C3-C4	1.525
C4-C5	1.525
C5-C6	1.527
C6-C7	1.513
C7-O8	1.453
O8-C9	1.316
C9:N10	1.309
N10:N11	1.355
N11:N12	1.273
N12:S13	1.695
C6-C14	1.526
C14-C15	1.524
C15-C16	1.524
C16-C17	1.525
C17-C1	1.525
C16-C4	1.530
S13:C9	1.710

angle	value (degrees)
C2-C1-C17	110.9
C1-C2-C3	111.0
C2-C3-C4	111.8
C3-C4-C5	111.6
C3-C4-C16	110.9
C5-C4-C16	110.9
C4-C5-C6	111.9
C5-C6-C7	109.0
C5-C6-C14	110.5
C7-C6-C14	112.0
C6-C7-O8	112.1
C7-O8-C9	115.8
O8-C9-N10	126.0
O8-C9-S13	121.7

C1CC[C@@H]2C[C@@H](NC3CC3)CC[C@@H]2C1

bond	length (Å)
C1-C2	1.525
C2-C3	1.525
C3-C4	1.530
C4-C5	1.530
C5-C6	1.525
C6-N7	1.466
N7-C8	1.436
C8-C9	1.500
C9-C10	1.505
C6-C11	1.530
C11-C12	1.526
C12-C13	1.529
C13-C14	1.530
C14-C1	1.526
C13-C4	1.536
C10-C8	1.499

angle	value (degrees)
C2-C1-C14	110.8
C1-C2-C3	110.8
C2-C3-C4	111.4
C3-C4-C5	112.6
C3-C4-C13	111.8
C5-C4-C13	110.9
C4-C5-C6	112.8
C5-C6-N7	111.0
C5-C6-C11	109.9
N7-C6-C11	114.8
C6-N7-C8	116.3
N7-C8-C9	117.4
N7-C8-C10	116.1
C9-C8-C10	60.2

C1CC[C@@H]2C[C@H](NC3CC3)CC[C@@H]2C1

bond	length (Å)
C1-C2	1.524
C2-C3	1.525
C3-C4	1.531
C4-C5	1.533
C5-C6	1.531
C6-N7	1.465
N7-C8	1.434
C8-C9	1.499
C9-C10	1.506
C6-C11	1.534
C11-C12	1.525
C12-C13	1.528
C13-C14	1.529
C14-C1	1.526
C13-C4	1.536
C10-C8	1.498

angle	value (degrees)
C2-C1-C14	110.5
C1-C2-C3	110.4
C2-C3-C4	111.3
C3-C4-C5	114.3
C3-C4-C13	111.8
C5-C4-C13	110.6
C4-C5-C6	115.9
C5-C6-N7	111.6
C5-C6-C11	110.2
N7-C6-C11	114.3
C6-N7-C8	113.9
N7-C8-C9	116.2
N7-C8-C10	116.6
C9-C8-C10	60.4